Heats of reaction, calculated (gas phase, 298.15 K, from a machine-learned potential, ±3 kJ/mol)

| reaction | type | reaction enthalpy (kJ/mol) | Gibbs energy of reaction (kJ/mol) |
| --- | --- | --- | --- |
| C#CCNC(=O)C(N)SC + ClCl (chlorine) -> C#CC(Cl)NC(=O)C(N)SC + Cl (hydrogen chloride) | chlorination of a saturated carbon | -117 | -114 |
| C#CCNC(=O)C(N)SC + [H][H] (hydrogen) -> C=CCNC(=O)C(N)SC | hydrogenation of the C#C bond to C=C | -179 | -141 |
| C#CCNC(=O)C(N)SC + ClCl (chlorine) -> C#CCNC(=O)C(N)SCCl + Cl (hydrogen chloride) | chlorination of a saturated carbon | -112 | -108 |
| C#CCNC(=O)C(N)SC + C (methane) -> C#CCNC=O + CSC(C)N | exchange of groups with methane | 38 | 25 |
| C#CCNC(=O)C(N)[N+](=O)[O-] + 3 [H][H] (hydrogen) -> C#CCNC(=O)C(N)N + 2 O (water) | reduction of the nitro group with hydrogen | -450 | -435 |
| C#CCNC(=O)C(N)[N+](=O)[O-] + [H][H] (hydrogen) -> C=CCNC(=O)C(N)[N+](=O)[O-] | hydrogenation of the C#C bond to C=C | -178 | -141 |
| C#CCNC(=O)C(N)[N+](=O)[O-] + ClCl (chlorine) -> C#CC(Cl)NC(=O)C(N)[N+](=O)[O-] + Cl (hydrogen chloride) | chlorination of a saturated carbon | -107 | -103 |
| C#CCNC(=O)C(N)[N+](=O)[O-] + C (methane) -> C#CC (propyne) + CNC(=O)C(N)[N+](=O)[O-] | exchange of groups with methane | 7 | 0 |
| C#CCNC(=O)C(N)c1ccccc1 + O[N+](=O)[O-] (nitric acid) -> C#CCNC(=O)C(N)c1cccc([N+](=O)[O-])c1 + O (water) | nitration of the aromatic ring with nitric acid | -130 | -122 |
| C#CCNC(=O)C(N)c1ccccc1 + O (water) -> C#CCN (aminomethylacetylene) + NC(C(=O)O)c1ccccc1 | hydrolysis of the C(=O)-N bond | 31 | 23 |
| C#CCNC(=O)C(N)c1ccccc1 + ClCl (chlorine) -> C#CCNC(=O)C(N)c1ccccc1Cl + Cl (hydrogen chloride) | chlorination of the aromatic ring | -123 | -119 |
| C#CCNC(=O)C(N)c1ccccc1 + C (methane) -> C#CC (propyne) + CNC(=O)C(N)c1ccccc1 | exchange of groups with methane | 3 | -5 |
| C#CCNC(=O)CN + [H][H] (hydrogen) -> C=CCNC(=O)CN | hydrogenation of the C#C bond to C=C | -177 | -140 |
| C#CCNC(=O)CN + O (water) -> C#CCN (aminomethylacetylene) + NCC(=O)O (glycine) | hydrolysis of the C(=O)-N bond | 25 | 18 |
| C#CCNC(=O)CN + ClCl (chlorine) -> C#CCNC(=O)C(N)Cl + Cl (hydrogen chloride) | chlorination of a saturated carbon | -131 | -129 |
| C#CCNC(=O)CN + C (methane) -> C#CCNC(C)=O + CN (methylamine) | exchange of groups with methane | 25 | 13 |
| C=C(C)C(N)C(=O)NCCC#N + O (water) -> CC(C)(O)C(N)C(=O)NCCC#N | addition of water to the C=C bond | -61 | -11 |
| C=C(C)C(N)C(=O)NCCC#N + [H][H] (hydrogen) -> CC(C)C(N)C(=O)NCCC#N | hydrogenation of the C=C bond | -122 | -85 |
| C=C(C)C(N)C(=O)NCCC#N + O (water) -> C=C(C)C(N)C(=O)O + N#CCCN | hydrolysis of the C(=O)-N bond | 40 | 34 |
| C=C(C)C(N)C(=O)NCCC#N + O (water) -> CC(CO)C(N)C(=O)NCCC#N | addition of water to the C=C bond | -47 | 6 |
| C=C(C)C(N)C(=O)NCCO + ClCl (chlorine) -> C=C(C)C(N)(Cl)C(=O)NCCO + Cl (hydrogen chloride) | chlorination of a saturated carbon | -133 | -130 |
| C=C(C)C(N)C(=O)NCCO + Br (hydrogen bromide) -> CC(C)(Br)C(N)C(=O)NCCO | addition of hydrogen bromide to the C=C bond | -75 | -26 |
| C=C(C)C(N)C(=O)NCCO + O (water) -> C=C(C)C(N)C(=O)O + NCCO (ethanolamine) | hydrolysis of the C(=O)-N bond | 38 | 32 |
| C=C(C)C(N)C(=O)NCCO + Cl (hydrogen chloride) -> CC(CCl)C(N)C(=O)NCCO | addition of hydrogen chloride to the C=C bond | -48 | -5 |
| C=C(C)C(N)C(=O)NCc1ccc(Cl)cc1 + C (methane) -> C=C(C)C(C)N + O=CNCc1ccc(Cl)cc1 | exchange of groups with methane | 44 | 29 |
| C=C(C)C(N)C(=O)NCc1ccc(Cl)cc1 + Cl (hydrogen chloride) -> CC(CCl)C(N)C(=O)NCc1ccc(Cl)cc1 | addition of hydrogen chloride to the C=C bond | -58 | -10 |
| C=C(C)C(N)C(=O)NCc1ccc(Cl)cc1 + ClCl (chlorine) -> C=C(CCl)C(N)C(=O)NCc1ccc(Cl)cc1 + Cl (hydrogen chloride) | chlorination of a saturated carbon | -119 | -114 |
| C=C(C)C(N)C(=O)NCc1ccc(Cl)cc1 + ClCl (chlorine) -> C=C(C)C(N)C(=O)NCc1ccc(Cl)cc1Cl + Cl (hydrogen chloride) | chlorination of the aromatic ring | -121 | -118 |
| C=C(C)CNC(=O)C(N)C(C)(C)C + [H][H] (hydrogen) -> CC(C)CNC(=O)C(N)C(C)(C)C | hydrogenation of the C=C bond | -124 | -87 |
| C=C(C)CNC(=O)C(N)C(C)(C)C + Cl (hydrogen chloride) -> CC(CCl)CNC(=O)C(N)C(C)(C)C | addition of hydrogen chloride to the C=C bond | -60 | -13 |
| C=C(C)CNC(=O)C(N)C(C)(C)C + Br (hydrogen bromide) -> CC(C)(Br)CNC(=O)C(N)C(C)(C)C | addition of hydrogen bromide to the C=C bond | -90 | -42 |
| C=C(C)CNC(=O)C(N)C(C)(C)C + O (water) -> CC(CO)CNC(=O)C(N)C(C)(C)C | addition of water to the C=C bond | -31 | 17 |
| C=CC(N)C(=O)NCBr + ClCl (chlorine) -> C=CC(N)(Cl)C(=O)NCBr + Cl (hydrogen chloride) | chlorination of a saturated carbon | -130 | -127 |
| C=CC(N)C(=O)NCBr + C (methane) -> C=C (ethylene) + CC(N)C(=O)NCBr | exchange of groups with methane | 16 | 11 |
| C=CC(N)C(=O)NCBr + Cl (hydrogen chloride) -> CC(Cl)C(N)C(=O)NCBr | addition of hydrogen chloride to the C=C bond | -78 | -32 |
| C=CC(N)C(=O)NCBr + N (ammonia) -> C=CC(N)C(=O)NCN + Br (hydrogen bromide) | exchange of bromine for amino | 8 | 10 |
| C=CC(N)C(=O)NCC + ClCl (chlorine) -> C=CC(N)(Cl)C(=O)NCC + Cl (hydrogen chloride) | chlorination of a saturated carbon | -128 | -124 |
| C=CC(N)C(=O)NCC + ClCl (chlorine) -> C=CC(N)C(=O)NC(C)Cl + Cl (hydrogen chloride) | chlorination of a saturated carbon | -132 | -130 |
| C=CC(N)C(=O)NCC + BrBr (bromine) -> CCNC(=O)C(N)C(Br)CBr | addition of bromine to the C=C bond | -122 | -73 |
| C=CC(N)C(=O)NCC + [H][H] (hydrogen) -> CCNC(=O)C(N)CC | hydrogenation of the C=C bond | -129 | -93 |
| C=CC(N)C(=O)NCC#N + C=CC=C (1,3-butadiene) -> N#CCNC(=O)C(N)C1CC=CCC1 | Diels-Alder reaction with 1,3-butadiene | -169 | -106 |
| C=CC(N)C(=O)NCC#N + ClCl (chlorine) -> C=CC(N)(Cl)C(=O)NCC#N + Cl (hydrogen chloride) | chlorination of a saturated carbon | -130 | -127 |
| C=CC(N)C(=O)NCC#N + C (methane) -> C=CCN + CC(=O)NCC#N | exchange of groups with methane | 28 | 15 |
| C=CC(N)C(=O)NCC#N + O (water) -> CC(O)C(N)C(=O)NCC#N | addition of water to the C=C bond | -62 | -12 |
| C=CC(N)C(=O)NCC(=O)OC + C (methane) -> C=CC(C)N + COC(=O)CNC=O | exchange of groups with methane | 37 | 25 |
| C=CC(N)C(=O)NCC(=O)OC + BrBr (bromine) -> COC(=O)CNC(=O)C(N)C(Br)CBr | addition of bromine to the C=C bond | -124 | -75 |
| C=CC(N)C(=O)NCC(=O)OC + C=CC=C (1,3-butadiene) -> COC(=O)CNC(=O)C(N)C1CC=CCC1 | Diels-Alder reaction with 1,3-butadiene | -167 | -103 |
| C=CC(N)C(=O)NCC(=O)OC + O (water) -> COC(=O)CNC(=O)C(N)C(C)O | addition of water to the C=C bond | -73 | -21 |